## Tautomeric equilibria (computed, isolated molecules, 298.15 K, ±0.5 kcal/mol)

tautomer A: tautomer B | ΔH (A to B) (kcal/mol) | ΔG (A to B) (kcal/mol)
- CC=C1CC=CC(=S)C1CO: CCc1cccc(S)c1CO | -27.6 | -27.0
- CC=C1CC=CC(S)=C1CO: CCc1cccc(S)c1CO | -29.0 | -27.7
- CC=C1C=CCC(S)=C1CO: CCc1cccc(S)c1CO | -25.3 | -23.7
- CCC1=CC=CC(=S)C1CO: CCc1cccc(S)c1CO | -22.0 | -22.0
- CN(C)C=C(O)CCO: CN(C)CC(=O)CCO | -6.3 | -6.1
- CN(C)CC(O)=CCO: CN(C)CC(=O)CCO | -8.9 | -8.3
- NC(O)=C1CCN(C(=O)O)C1: NC(=O)C1CCN(C(=O)O)C1 | -23.2 | -23.3
- N=C(O)C1CCN(C(=O)O)C1: NC(=O)C1CCN(C(=O)O)C1 | -11.8 | -12.5
- C=C(O)NC1CC(C#N)CCC1=O: CC(=O)NC1CC(C#N)CCC1=O | -25.7 | -26.4
- CC(O)=NC1CC(C#N)CCC1=O: CC(=O)NC1CC(C#N)CCC1=O | -15.0 | -16.1
- CC(O)=NC1=C(O)CCC(C#N)C1: CC(=O)NC1CC(C#N)CCC1=O | -18.1 | -18.7
- C=C(O)NC1CC(C#N)CC=C1O: CC(=O)NC1CC(C#N)CCC1=O | -35.3 | -36.1
- C=CCN=CCc1ccc(OC)cc1: C=CCNC=Cc1ccc(OC)cc1 | 1.0 | 1.5
- C=C(O)c1cc(Cc2ccccc2)on1: CC(=O)c1cc(Cc2ccccc2)on1 | -9.3 | -10.2
- NCC(N)C=C(O)O: NCC(N)CC(=O)O | -20.1 | -19.9
- CC=C(O)SCC1CC1: CCC(=O)SCC1CC1 | -18.5 | -18.5